## Tautomers, computed (isolated molecules, 298.15 K, ±3 kJ/mol)

tautomer A	tautomer B	ΔH (A to B) (kJ/mol)	ΔG (A to B) (kJ/mol)	B at equilibrium (%)
CS(=O)(=O)c1cc(C(N)=O)cc(S)n1	CS(=O)(=O)c1cc(C(=N)O)cc(S)n1	49	51	<1
CS(=O)(=O)c1cc(C(N)=O)cc(S)n1	CS(=O)(=O)c1cc(C(N)=O)cc(=S)[nH]1	15	16	<1
CS(=O)(=O)c1cc(C(N)=O)cc(S)n1	CS(=O)(=O)c1cc(C(=N)O)cc(=S)[nH]1	66	69	<1
CS(=O)(=O)c1cc(N)nc(C2CC2)c1	CS(=O)(=O)C1=CC(=C2CC2)NC(=N)C1	144	140	<1
CS(=O)(=O)c1cc(N)nc(C2CC2)c1	CS(=O)(=O)c1cc(C2CC2)[nH]c(=N)c1	65	65	<1
CS(=O)(=O)c1cc(N)nc(C2CC2)c1	CS(=O)(=O)C1=CC(=C2CC2)NC(N)=C1	151	146	<1
CS(=O)(=O)c1cc(N)nc(C2CC2)c1	CS(=O)(=O)C1=CC(=C2CC2)N=C(N)C1	133	129	<1
CS(=O)(=O)c1cc(O)cc(O)n1	CS(=O)(=O)C1=NC(=O)CC(O)=C1	86	82	<1
CS(=O)(=O)c1cc(O)cc(O)n1	CS(=O)(=O)C1=CC(=O)CC(=O)N1	25	22	<1
CS(=O)(=O)c1cc(O)cc(O)n1	CS(=O)(=O)C1=NC(=O)C=C(O)C1	81	77	<1
CS(=O)(=O)c1cc(O)cc(O)n1	CS(=O)(=O)C1=NC(O)=CC(=O)C1	86	82	<1
CSc1cc(C(N)=O)cc(C(C)C)n1	C=C(C)C1=CC(=C(N)O)C=C(SC)N1	188	187	<1
CSc1cc(C(N)=O)cc(C(C)C)n1	C=C(C)C1=CC(C(=N)O)C=C(SC)N1	177	177	<1
CSc1cc(C(N)=O)cc(C(C)C)n1	CSC1=CC(C(=N)O)=CC(=C(C)C)N1	145	142	<1
CSc1cc(C(N)=O)cc(C(C)C)n1	C=C(C)C1=CC(C(N)=O)C=C(SC)N1	130	128	<1
CSc1cc(C)nc(Cc2ccccc2)c1	CSC1=CC(=Cc2ccccc2)NC(C)=C1	75	75	<1
CSc1cc(C)nc(Cc2ccccc2)c1	C=C1C=C(SC)C=C(Cc2ccccc2)N1	95	95	<1
CSc1cc(C2CC2)cc(C(C)C)n1	CSC1=CC(C2CC2)=CC(=C(C)C)N1	108	102	<1